## Conformers (calculated, gas phase, atoms numbered as in the SMILES, hydrogens last, from a machine-learned potential, ±0.1 kcal/mol)

### O=C=C(Cl)COc1ccccc1

conformer,shape,energy above the lowest (kcal/mol)
1,C2-C3-C5-O6 110°; C3-C5-O6-C7 -70°; C5-O6-C7-C8 165°,0.00
2,C2-C3-C5-O6 107°; C3-C5-O6-C7 173°; C5-O6-C7-C8 -173°,0.35

### O=C=C(F)CC1CC1

conformer,shape,energy above the lowest (kcal/mol)
1,C2-C3-C5-C6 115°; C3-C5-C6-C7 -156°,0.00
2,C2-C3-C5-C6 116°; C3-C5-C6-C7 82°,0.06
3,C2-C3-C5-C6 105°; C3-C5-C6-C7 -44°,0.57

### O=C=C(F)CC=O

conformer,shape,energy above the lowest (kcal/mol)
1,C2-C3-C5-C6 115°; C3-C5-C6-O7 135°,0.00
2,C2-C3-C5-C6 -109°; C3-C5-C6-O7 146°,0.65

### O=C=C(O)CC1CCC1

conformer,shape,energy above the lowest (kcal/mol)
1,C2-C3-O4-H10 102°; C2-C3-C5-C6 112°; C3-C5-C6-C7 -174°,0.00
2,C2-C3-O4-H10 -100°; C2-C3-C5-C6 117°; C3-C5-C6-C7 -173°,0.07
3,C2-C3-O4-H10 -110°; C2-C3-C5-C6 116°; C3-C5-C6-C7 172°,0.22
4,C2-C3-O4-H10 101°; C2-C3-C5-C6 99°; C3-C5-C6-C7 46°,0.87
5,C2-C3-O4-H10 -109°; C2-C3-C5-C6 97°; C3-C5-C6-C7 -68°,1.19

### O=C=C(O)C[C@@H]1CO1

conformer,shape,energy above the lowest (kcal/mol)
1,C2-C3-O4-H9 124°; C2-C3-C5-C6 -112°; C3-C5-C6-C7 37°; hydrogen bond O4-H···O8 2.05 Å,0.00
2,C2-C3-O4-H9 -133°; C2-C3-C5-C6 110°; C3-C5-C6-C7 127°; hydrogen bond O4-H···O8 2.11 Å,1.58
3,C2-C3-O4-H9 100°; C2-C3-C5-C6 94°; C3-C5-C6-C7 13°,3.18
4,C2-C3-O4-H9 -99°; C2-C3-C5-C6 -111°; C3-C5-C6-C7 -90°,3.29
5,C2-C3-O4-H9 92°; C2-C3-C5-C6 -120°; C3-C5-C6-C7 146°,3.52

### O=C=C(O)CC=O

conformer,shape,energy above the lowest (kcal/mol)
1,C2-C3-O4-H8 -113°; C2-C3-C5-C6 123°; C3-C5-C6-O7 1°; hydrogen bond O4-H···O7 2.21 Å,0.00
2,C2-C3-O4-H8 -91°; C2-C3-C5-C6 111°; C3-C5-C6-O7 -139°,3.90